## Reaction enthalpies from bond strengths (calculated, isolated molecules, 298.15 K, bond dissociation enthalpies in kJ/mol, machine-learned potential, ±2 kJ/mol)

CC(=O)OC(C)O[N+](=O)[O-] + methane, C → COC(C)O[N+](=O)[O-] + acetaldehyde, CC=O: ΔH 123.2 kJ/mol
  broken: O-C in CC(=O)OC(C)O[N+](=O)[O-] 408.9, C-H in methane, C 438.0
  formed: O-C in COC(C)O[N+](=O)[O-] 350.8, C-H in acetaldehyde, CC=O 372.9